**Geometry (computed, gas phase, Å, at the energy minimum)**

28
C10H10F4N2O2
F 1.8838 4.1314 -3.2856
H 2.3188 -1.7828 2.9194
H -1.3345 1.1179 1.7422
H 1.1037 0.7111 -2.1018
O 0.6150 2.7147 -2.2682
N -1.1622 0.4902 -0.2030
H -1.5851 1.5278 -2.8470
C -0.1459 1.3286 -0.4958
C -0.7765 -0.9532 1.7589
C -0.6815 -3.2824 2.4191
N -0.8135 0.8738 -2.8271
C -1.3869 -2.1947 1.9132
H -1.1402 -4.2513 2.5461
H -1.5173 -0.0774 -0.9544
C 1.7053 2.8518 -3.0275
F 2.8069 2.3760 -2.4435
H 1.0388 0.1605 2.0103
C 0.5631 -0.8040 2.1265
F 1.3359 -4.1442 3.2472
F 1.5949 2.1985 -4.2018
C -1.5338 0.2112 1.1748
C 1.2830 -1.8793 2.6297
H -0.4847 0.7414 -3.7727
C 0.6437 -3.1000 2.7627
H -2.4268 -2.3185 1.6398
O 0.4687 1.9849 0.3206
C 0.2315 1.3540 -1.9849
H -2.6042 0.0143 1.2027
SMILES: N[C@@H](OC(F)(F)F)C(=O)NCc1ccc(F)cc1

27
C10H15NS
C -0.0756 1.7770 -0.4874
H -1.0380 3.6302 0.0793
H -0.1364 1.2336 -2.5970
H -1.7315 1.3771 -1.8445
H -0.1594 -5.8307 0.6685
H -1.9388 2.1832 0.5522
S 0.4495 -3.8214 1.6947
C 0.7407 -1.1295 1.8308
H -0.7966 2.8231 -2.2196
C 0.2896 -2.1969 1.0410
H 1.8137 2.4502 0.3717
C 1.3149 2.4121 -0.5964
C 0.0593 0.3664 0.0645
H -0.5049 2.6695 1.4584
N -0.2428 -2.0258 -0.1593
H 1.1708 -1.3160 2.8049
H 1.2326 3.4327 -0.9727
C -0.7242 1.7933 -1.8691
C 0.6207 0.1482 1.3320
H 1.9454 1.8432 -1.2799
H -0.7916 -0.6881 -1.6050
H -1.2726 -4.5281 0.1766
C -0.2348 -4.7940 0.3493
C -0.9412 2.6131 0.4615
C -0.3488 -0.7674 -0.6224
H 0.3362 -4.6383 -0.5603
H 0.9636 0.9833 1.9283
SMILES: CSc1ccc(C(C)(C)C)cn1

40
C15H22N2Si
C 1.7185 0.9861 2.4708
C 0.7940 1.0255 1.2459
C -0.6751 0.9334 1.7166
C 1.6140 -2.4496 -1.2468
H -1.2627 1.7088 -1.6211
H -2.1572 -1.7784 0.5960
H 1.4888 1.8233 3.1311
C 1.7075 -1.1534 -1.7890
H -3.0133 1.8188 -1.4945
H 0.7509 -1.6003 1.9114
H 1.5399 0.9600 -1.4397
H 0.4025 2.4899 -0.3335
H -0.7717 0.0995 2.4231
H 2.7636 1.0628 2.1679
C 1.2675 -2.5889 0.1169
C 2.0550 -1.0784 -3.1562
C -2.1743 -1.0255 -0.1933
H -0.8927 1.8308 2.3080
H 1.5968 0.0675 3.0428
C 1.1135 -0.1550 0.3403
H -3.7015 0.3487 2.3725
H -1.9997 2.9488 -0.5990
N 1.8481 -3.5547 -2.0076
C -2.0826 1.9134 -0.9315
H -3.1006 -1.1559 -0.7568
H -4.5507 0.8499 0.9121
H 1.1949 -3.5844 0.5304
H 2.0710 2.4731 0.2506
C 1.0272 -1.4740 0.8733
Si -2.1072 0.7086 0.5011
C 1.0272 2.3641 0.5478
H -3.6839 2.0410 1.8809
H -1.3413 -1.2309 -0.8665
H 0.7911 3.1731 1.2394
N 2.2813 -2.1399 -3.8943
H 2.1446 -0.1102 -3.6385
C 2.1619 -3.3383 -3.2613
C -3.6531 1.0152 1.5099
H 2.3504 -4.2079 -3.8764
C 1.4571 -0.0168 -0.9826
SMILES: CC(C)(C[Si](C)(C)C)c1ccc2ncncc2c1